**Conformers (calculated, isolated molecules, atoms numbered as in the SMILES, hydrogens last, ±0.1 kcal/mol)**

**NC(=O)[C@@]12CCNC[C@@]1(N)SCC2**

conformer: shape, relative energy (kcal/mol)
1: H14-N1-C2-O3 169°; N1-C2-C4-C5 -143°; C8-C9-N10-H23 90°; C2 on C4 axial; C13 on C4 equatorial; N10 on C9 axial; S11 on C9 equatorial; hydrogen bond N10-H···N7 2.22 Å, 0.00
2: H14-N1-C2-O3 6°; N1-C2-C4-C5 -142°; C8-C9-N10-H23 -50°; C2 on C4 axial; C13 on C4 equatorial; N10 on C9 axial; S11 on C9 equatorial, 2.20
3: H14-N1-C2-O3 169°; N1-C2-C4-C5 -143°; C8-C9-N10-H23 -37°; C2 on C4 axial; C13 on C4 equatorial; N10 on C9 axial; S11 on C9 equatorial, 2.28
4: H14-N1-C2-O3 5°; N1-C2-C4-C5 -142°; C8-C9-N10-H23 161°; C2 on C4 axial; C13 on C4 equatorial; N10 on C9 axial; S11 on C9 equatorial, 3.44
5: H14-N1-C2-O3 -7°; N1-C2-C4-C5 64°; C8-C9-N10-H23 96°; C2 on C4 axial; C13 on C4 equatorial; N10 on C9 axial; S11 on C9 equatorial; hydrogen bond N10-H···N7 2.24 Å, 3.64

**NC(=O)[C@@]12CCNC[C@]1(N)SCC2**

1: H14-N1-C2-O3 162°; N1-C2-C4-C5 -125°; C8-C9-N10-H23 -55°; C2 on C4 axial; C13 on C4 equatorial; N10 on C9 equatorial; S11 on C9 axial; hydrogen bond N1-H···N10 1.94 Å, 0.00
2: H14-N1-C2-O3 164°; N1-C2-C4-C5 -150°; C8-C9-N10-H23 -180°; C2 on C4 equatorial; C13 on C4 axial; N10 on C9 axial; S11 on C9 equatorial, 1.54
3: H14-N1-C2-O3 165°; N1-C2-C4-C5 -129°; C8-C9-N10-H23 -56°; C2 on C4 axial; C13 on C4 equatorial; N10 on C9 equatorial; S11 on C9 axial; hydrogen bond N1-H···N10 1.93 Å, 2.34
4: H14-N1-C2-O3 7°; N1-C2-C4-C5 52°; C8-C9-N10-H23 -175°; C2 on C4 equatorial; C13 on C4 axial; N10 on C9 axial; S11 on C9 equatorial; hydrogen bond N10-H···O3 2.03 Å, 3.48

**O=C[C@@H](CCl)CC1CCC1**

1: O1-C2-C3-C4 142°; C2-C3-C4-Cl5 -60°; C2-C3-C6-C7 69°; C3-C6-C7-C8 171°, 0.00
2: O1-C2-C3-C4 -5°; C2-C3-C4-Cl5 -169°; C2-C3-C6-C7 73°; C3-C6-C7-C8 66°, 0.05
3: O1-C2-C3-C4 -11°; C2-C3-C4-Cl5 -75°; C2-C3-C6-C7 -68°; C3-C6-C7-C8 72°, 0.57
4: O1-C2-C3-C4 0°; C2-C3-C4-Cl5 -171°; C2-C3-C6-C7 -65°; C3-C6-C7-C8 173°, 0.64
5: O1-C2-C3-C4 15°; C2-C3-C4-Cl5 74°; C2-C3-C6-C7 176°; C3-C6-C7-C8 -169°, 0.77

**CN(c1cccnc1)c1ccccc1NS(=O)(=O)c1ncon1**

1: C1-N2-C3-C4 -24°; C1-N2-C9-C10 -52°; C13-C14-N15-S16 -37°; C14-N15-S16-O17 40°; N15-S16-C19-N20 70°, 0.00
2: C1-N2-C3-C4 -16°; C1-N2-C9-C10 -71°; C13-C14-N15-S16 -43°; C14-N15-S16-O17 51°; N15-S16-C19-N20 -76°, 0.02
3: C1-N2-C3-C4 166°; C1-N2-C9-C10 -54°; C13-C14-N15-S16 118°; C14-N15-S16-O17 -5°; N15-S16-C19-N20 50°, 0.49
4: C1-N2-C3-C4 179°; C1-N2-C9-C10 90°; C13-C14-N15-S16 30°; C14-N15-S16-O17 -59°; N15-S16-C19-N20 51°, 1.31
5: C1-N2-C3-C4 -180°; C1-N2-C9-C10 -88°; C13-C14-N15-S16 -31°; C14-N15-S16-O17 -174°; N15-S16-C19-N20 172°, 1.36

**C(=C\c1cn[nH]n1)/CCc1ncncn1**

1: C1-C2-C3-C4 4°; C2-C1-C8-C9 116°; C1-C8-C9-C10 -59°; C8-C9-C10-N11 106°, 0.00
2: C1-C2-C3-C4 177°; C2-C1-C8-C9 113°; C1-C8-C9-C10 -60°; C8-C9-C10-N11 113°, 0.44
3: C1-C2-C3-C4 180°; C2-C1-C8-C9 -4°; C1-C8-C9-C10 -68°; C8-C9-C10-N11 127°, 0.55
4: C1-C2-C3-C4 1°; C2-C1-C8-C9 -116°; C1-C8-C9-C10 -178°; C8-C9-C10-N11 89°, 0.58
5: C1-C2-C3-C4 -1°; C2-C1-C8-C9 0°; C1-C8-C9-C10 -180°; C8-C9-C10-N11 88°, 0.87

**CS(=O)(=O)[C@@H](O)Cc1cc(Cl)oc1Cl**

1: C1-S2-C5-O6 -63°; S2-C5-O6-H19 -51°; S2-C5-C7-C8 -71°; C5-C7-C8-C9 -60°, 0.00
2: C1-S2-C5-O6 70°; S2-C5-O6-H19 61°; S2-C5-C7-C8 -65°; C5-C7-C8-C9 88°, 0.07
3: C1-S2-C5-O6 -67°; S2-C5-O6-H19 -52°; S2-C5-C7-C8 169°; C5-C7-C8-C9 63°, 0.17
4: C1-S2-C5-O6 60°; S2-C5-O6-H19 64°; S2-C5-C7-C8 178°; C5-C7-C8-C9 -84°, 0.22
5: C1-S2-C5-O6 65°; S2-C5-O6-H19 51°; S2-C5-C7-C8 173°; C5-C7-C8-C9 65°, 0.36